## Computed dissociation curves (isolated molecules, molecules kept rigid in the shapes that they have in contact, zero with the same shapes far apart, from a machine-learned potential, ±0.004 eV)

### C[S@@](=O)CO and CC(C)=O (acetone), S···C

distance (Å): interaction energy (eV)
3.05: -0.162
3.25: -0.285
3.45: -0.314
3.65: -0.298
3.85: -0.264
4.15: -0.208
4.45: -0.159
4.95: -0.101
5.45: -0.066
6.45: -0.030
7.45: -0.016
9.45: -0.007

### [NH4+] (ammonium) and c1ccccc1 (benzene), H···C

1.86: -0.579
2.06: -0.787
2.26: -0.837
2.46: -0.806
2.66: -0.739
2.96: -0.620
3.26: -0.508
3.76: -0.364
4.26: -0.265
5.26: -0.147
6.26: -0.085
8.26: -0.036

### BrC1=NOCC1 and CF (fluoromethane), N···C

2.82: -0.093
3.02: -0.198
3.22: -0.222
3.42: -0.210
3.62: -0.185
3.92: -0.145
4.22: -0.111
4.72: -0.071
5.22: -0.048
6.22: -0.025
7.22: -0.014
9.22: -0.006